Reaction enthalpies from bond strengths (computed, gas phase, 298.15 K, bond dissociation enthalpies in kJ/mol, from a machine-learned potential, ±3 kJ/mol)

CC(=O)NC1CCc2ccncc2C1OC(F)(F)F + N → CC(N)=O + NC1CCc2ccncc2C1OC(F)(F)F
Broken: C-N in CC(=O)NC1CCc2ccncc2C1OC(F)(F)F 411.3, N-H in N 448.6
Formed: C-N in CC(N)=O 410.2, N-H in NC1CCc2ccncc2C1OC(F)(F)F 423.2
ΔH = 859.9 - 833.4 = 26.5 kJ/mol